Bonds broken and formed (calculated, gas phase, 298.15 K, bond dissociation enthalpies in kJ/mol, machine-learned potential, ±1.8 kJ/mol)

CCC(C)O + ammonia, N -> CC(N)O + ethane, CC
Broken: C-C in CCC(C)O 358.7, N-H in ammonia, N 448.6
Formed: C-N in CC(N)O 369.9, C-H in ethane, CC 422.8
ΔH = 807.3 - 792.7 = 14.6 kJ/mol